Isomers, calculated (isolated molecules, 298.15 K)

**C13H17NO (±0.011 eV)**

| isomer | enthalpy above the lowest of these (eV) |
| --- | --- |
| C=C(C)C/C(=N/C)c1ccc(OC)cc1 | 0.063 |
| C=C(C)C/C(=N\C)c1ccc(OC)cc1 | 0.000 |

**C4H6F3O2P (±0.02 eV)**

| isomer | enthalpy above the lowest of these (eV) |
| --- | --- |
| CC(=O)[P@@H]COC(F)(F)F | 1.314 |
| O=C(O)CC[P@@H]C(F)(F)F | 0.587 |
| CC(=O)O[P@@H]CC(F)(F)F | 0.000 |

**C4H6N2O3S2 (±0.02 eV)**

| isomer | enthalpy above the lowest of these (eV) |
| --- | --- |
| CS(=O)(=O)CSc1conn1 | 1.772 |
| NS(=O)(=O)c1nc(CO)cs1 | 0.000 |

**C8H7NO4 (±0.01 eV)**

| isomer | enthalpy above the lowest of these (eV) |
| --- | --- |
| O=[N+]([O-])c1ccc([C@@H]2O[C@H]2O)cc1 | 0.018 |
| O=[N+]([O-])c1ccc([C@@H]2O[C@@H]2O)cc1 | 0.000 |

**C12H21F3N4O2S2Si (±0.015 eV)**

| isomer | enthalpy above the lowest of these (eV) |
| --- | --- |
| C[C@@H]1O[C@@](Sc2nnsn2)(C(F)(F)F)C[C@@H]([Si](C)(C)C)[C@]1(N)CO | 0.143 |
| C[C@@H]1O[C@](Sc2nnsn2)(C(F)(F)F)C[C@H]([Si](C)(C)C)[C@@]1(N)CO | 0.000 |

**C14H25F3Si (±0.03 eV)**

| isomer | enthalpy above the lowest of these (eV) |
| --- | --- |
| C[Si](C)(C)[C@@]1(C(F)(F)F)CC[C@@H]2CCCC[C@H]2C1 | 0.066 |
| C[Si](C)(C)[C@@H]1CC[C@@H]2C[C@H](C(F)(F)F)CC[C@H]2C1 | 0.000 |